# Conformers (computed, gas phase, atoms numbered as in the SMILES, hydrogens last, machine-learned potential, ±0.1 kcal/mol)

## CC(=O)NCC(=O)c1cnn(CN[C@H]2CN[C@H](NN)C2)c1

conformer: shape, relative energy (kcal/mol)
1: C1-C2-N4-C5 174°; C2-N4-C5-C6 -167°; N4-C5-C6-O7 -1°; C5-C6-C8-C9 1°; N10-N11-C12-N13 76°, 0.00
2: C1-C2-N4-C5 179°; C2-N4-C5-C6 -175°; N4-C5-C6-O7 1°; C5-C6-C8-C9 -10°; N10-N11-C12-N13 -68°, 0.23
3: C1-C2-N4-C5 177°; C2-N4-C5-C6 -172°; N4-C5-C6-O7 0°; C5-C6-C8-C9 -179°; N10-N11-C12-N13 -91°, 0.24
4: C1-C2-N4-C5 -177°; C2-N4-C5-C6 176°; N4-C5-C6-O7 1°; C5-C6-C8-C9 1°; N10-N11-C12-N13 -138°, 0.32
5: C1-C2-N4-C5 180°; C2-N4-C5-C6 179°; N4-C5-C6-O7 0°; C5-C6-C8-C9 179°; N10-N11-C12-N13 80°, 3.95

## CC(=O)NCC(=O)c1cnn(CN[C@H]2CN[C@@H](NN)C2)c1

1: C1-C2-N4-C5 -178°; C2-N4-C5-C6 176°; N4-C5-C6-O7 2°; C5-C6-C8-C9 -178°; N10-N11-C12-N13 147°, 0.00
2: C1-C2-N4-C5 180°; C2-N4-C5-C6 179°; N4-C5-C6-O7 1°; C5-C6-C8-C9 -179°; N10-N11-C12-N13 -97°, 0.16
3: C1-C2-N4-C5 -179°; C2-N4-C5-C6 -179°; N4-C5-C6-O7 0°; C5-C6-C8-C9 1°; N10-N11-C12-N13 -95°, 0.92
4: C1-C2-N4-C5 -178°; C2-N4-C5-C6 174°; N4-C5-C6-O7 -1°; C5-C6-C8-C9 -1°; N10-N11-C12-N13 143°, 1.05
5: C1-C2-N4-C5 -177°; C2-N4-C5-C6 177°; N4-C5-C6-O7 0°; C5-C6-C8-C9 0°; N10-N11-C12-N13 -87°, 2.33

## N#Cc1c(C(C#N)C#N)nnn1[C@H](CO)S(N)(=O)=O

1: C3-C4-C5-C6 -59°; N11-N12-C13-C14 34°; N12-C13-C14-O15 159°; C13-C14-O15-H24 65°; N12-C13-S16-N17 -63°; hydrogen bond O15-H···O19 2.15 Å, 0.00
2: C3-C4-C5-C6 -54°; N11-N12-C13-C14 -103°; N12-C13-C14-O15 -51°; C13-C14-O15-H24 -73°; N12-C13-S16-N17 96°, 0.49
3: C3-C4-C5-C6 65°; N11-N12-C13-C14 30°; N12-C13-C14-O15 58°; C13-C14-O15-H24 -84°; N12-C13-S16-N17 67°, 0.56
4: C3-C4-C5-C6 -119°; N11-N12-C13-C14 34°; N12-C13-C14-O15 161°; C13-C14-O15-H24 61°; N12-C13-S16-N17 61°; hydrogen bond O15-H···O19 2.11 Å, 0.83
5: C3-C4-C5-C6 -60°; N11-N12-C13-C14 -138°; N12-C13-C14-O15 50°; C13-C14-O15-H24 -168°; N12-C13-S16-N17 -62°, 1.50

## COC1=C[C@H]1OC

1: C1-O2-C3-C4 -2°; C4-C5-O6-C7 -87°, 0.00
2: C1-O2-C3-C4 -1°; C4-C5-O6-C7 154°, 0.03

## COc1cc(C)c(NC(F)(F)F)c(O)c1/C=N/OP(C)C

1: C1-O2-C3-C4 2°; C5-C7-N8-C9 -87°; C7-N8-C9-F10 -52°; C7-C13-O14-H30 179°; C13-C15-C16-N17 1°; hydrogen bond O14-H···N17 1.73 Å, 0.00
2: C1-O2-C3-C4 1°; C5-C7-N8-C9 88°; C7-N8-C9-F10 173°; C7-C13-O14-H30 -178°; C13-C15-C16-N17 -1°; hydrogen bond O14-H···N17 1.76 Å, 0.83

## COc1cc(C)c(NC(F)(F)F)c(O)c1/C=N\OP(C)C

1: C1-O2-C3-C4 3°; C5-C7-N8-C9 -86°; C7-N8-C9-F10 -174°; C7-C13-O14-H30 154°; C13-C15-C16-N17 41°; hydrogen bond O14-H···O18 1.66 Å, 0.00
2: C1-O2-C3-C4 -1°; C5-C7-N8-C9 -88°; C7-N8-C9-F10 -173°; C7-C13-O14-H30 -153°; C13-C15-C16-N17 -41°; hydrogen bond O14-H···O18 1.66 Å, 0.79
3: C1-O2-C3-C4 -2°; C5-C7-N8-C9 -89°; C7-N8-C9-F10 -174°; C7-C13-O14-H30 -154°; C13-C15-C16-N17 -40°; hydrogen bond O14-H···O18 1.67 Å, 0.85